Conformers (computed, gas phase, atoms numbered as in the SMILES, hydrogens last, ±0.4 kJ/mol)

**O=C(Nc1cccnc1)N[C@H]1CC[C@@H]2CCC[C@@H]2CC1**

conformer: shape, energy above the lowest (kJ/mol)
- 1: O1-C2-N3-C4 -3°; C2-N3-C4-C5 14°; O1-C2-N10-C11 -10°; C2-N10-C11-C12 159°, 0.0
- 2: O1-C2-N3-C4 0°; C2-N3-C4-C5 8°; O1-C2-N10-C11 169°; C2-N10-C11-C12 163°, 4.8
- 3: O1-C2-N3-C4 1°; C2-N3-C4-C5 -16°; O1-C2-N10-C11 10°; C2-N10-C11-C12 73°, 6.2
- 4: O1-C2-N3-C4 5°; C2-N3-C4-C5 157°; O1-C2-N10-C11 8°; C2-N10-C11-C12 153°, 7.2
- 5: O1-C2-N3-C4 -2°; C2-N3-C4-C5 14°; O1-C2-N10-C11 -11°; C2-N10-C11-C12 161°, 15.8

**O=C(Nc1cccnc1)N[C@@H]1CC[C@@H]2CCC[C@@H]2CC1**

- 1: O1-C2-N3-C4 2°; C2-N3-C4-C5 4°; O1-C2-N10-C11 -157°; C2-N10-C11-C12 -171°, 0.0
- 2: O1-C2-N3-C4 1°; C2-N3-C4-C5 -14°; O1-C2-N10-C11 10°; C2-N10-C11-C12 -158°, 0.2
- 3: O1-C2-N3-C4 -3°; C2-N3-C4-C5 9°; O1-C2-N10-C11 169°; C2-N10-C11-C12 -69°, 5.5
- 4: O1-C2-N3-C4 -4°; C2-N3-C4-C5 13°; O1-C2-N10-C11 -9°; C2-N10-C11-C12 -74°, 5.6
- 5: O1-C2-N3-C4 4°; C2-N3-C4-C5 163°; O1-C2-N10-C11 12°; C2-N10-C11-C12 -155°, 6.0

**C#CN1CC[C@H](C(C)(C)C)C1**

- 1: C5-C6-C7-C8 -178°, 0.0
- 2: C5-C6-C7-C8 57°, 8.4

**C=CN(C(=O)Nc1cccnn1)c1nnn(C#N)n1**

- 1: C1-C2-N3-C4 179°; C2-N3-C4-O5 0°; N3-C4-N6-C7 -180°; C4-N6-C7-C8 -2°; C2-N3-C13-N14 178°; hydrogen bond N6-H···N14 1.83 Å, 0.0
- 2: C1-C2-N3-C4 168°; C2-N3-C4-O5 6°; N3-C4-N6-C7 -176°; C4-N6-C7-C8 5°; C2-N3-C13-N14 -38°; hydrogen bond N6-H···N19 1.99 Å, 2.1
- 3: C1-C2-N3-C4 -35°; C2-N3-C4-O5 4°; N3-C4-N6-C7 -179°; C4-N6-C7-C8 1°; C2-N3-C13-N14 -8°; hydrogen bond N6-H···N19 1.88 Å, 5.9
- 4: C1-C2-N3-C4 0°; C2-N3-C4-O5 0°; N3-C4-N6-C7 -180°; C4-N6-C7-C8 0°; C2-N3-C13-N14 -180°; hydrogen bond N6-H···N14 1.85 Å, 6.2
- 5: C1-C2-N3-C4 1°; C2-N3-C4-O5 0°; N3-C4-N6-C7 -180°; C4-N6-C7-C8 0°; C2-N3-C13-N14 1°; hydrogen bond N6-H···N19 1.86 Å, 6.9

**CO[C@H](O)CC(C)(C)C**

- 1: C1-O2-C3-O4 -66°; O2-C3-O4-H14 -67°; O2-C3-C5-C6 -72°; C3-C5-C6-C7 -174°, 0.0
- 2: C1-O2-C3-O4 -64°; O2-C3-O4-H14 -67°; O2-C3-C5-C6 -175°; C3-C5-C6-C7 -73°, 0.2
- 3: C1-O2-C3-O4 61°; O2-C3-O4-H14 59°; O2-C3-C5-C6 -65°; C3-C5-C6-C7 73°, 5.9
- 4: C1-O2-C3-O4 -66°; O2-C3-O4-H14 -68°; O2-C3-C5-C6 49°; C3-C5-C6-C7 -78°, 6.7
- 5: C1-O2-C3-O4 66°; O2-C3-O4-H14 57°; O2-C3-C5-C6 -159°; C3-C5-C6-C7 58°, 6.7

**NC/C=C/c1ccc(Cl)cc1**

- 1: H12-N1-C2-C3 66°; N1-C2-C3-C4 -125°; C3-C4-C5-C6 -175°, 0.0
- 2: H12-N1-C2-C3 -53°; N1-C2-C3-C4 116°; C3-C4-C5-C6 -174°, 0.7
- 3: H12-N1-C2-C3 52°; N1-C2-C3-C4 -118°; C3-C4-C5-C6 -167°, 0.7
- 4: H12-N1-C2-C3 -56°; N1-C2-C3-C4 -121°; C3-C4-C5-C6 -164°, 7.3